Bond lengths and angles, calculated (isolated molecules, atoms numbered as in the SMILES, hydrogens last)

**O=C[C@@H]1CN[C@@H](C(F)(F)F)NC1**

bond: length (Å)
O1=C2: 1.208
C2-C3: 1.502
C3-C4: 1.519
C4-N5: 1.462
N5-C6: 1.453
C6-C7: 1.519
C7-F8: 1.341
C7-F9: 1.330
C7-F10: 1.334
C6-N11: 1.443
N11-C12: 1.458
C12-C3: 1.537

angle: value (degrees)
O1-C2-C3: 124.4
C2-C3-C4: 112.6
C2-C3-C12: 110.3
C4-C3-C12: 109.4
C3-C4-N5: 108.7
C4-N5-C6: 110.3
N5-C6-C7: 109.4
N5-C6-N11: 112.1
C7-C6-N11: 108.9
C6-C7-F8: 110.5
C6-C7-F9: 111.4
C6-C7-F10: 112.1
F8-C7-F9: 107.5
F8-C7-F10: 107.5

**CC[Si@](C)(CCCN)O[C@@H](C)N(CC(N)=O)C1(O)CC1**

bond: length (Å)
C1-C2: 1.533
C2-Si3: 1.873
Si3-C4: 1.864
Si3-C5: 1.869
C5-C6: 1.532
C6-C7: 1.523
C7-N8: 1.473
Si3-O9: 1.641
O9-C10: 1.406
C10-C11: 1.513
C10-N12: 1.464
N12-C13: 1.458
C13-C14: 1.526
C14-N15: 1.344
C14=O16: 1.228
N12-C17: 1.436
C17-O18: 1.394
C17-C19: 1.498
C19-C20: 1.519
C20-C17: 1.489

angle: value (degrees)
C1-C2-Si3: 116.6
C2-Si3-C4: 108.5
C2-Si3-C5: 113.8
C2-Si3-O9: 113.0
C4-Si3-C5: 109.3
C4-Si3-O9: 111.2
C5-Si3-O9: 100.9
Si3-C5-C6: 116.3
C5-C6-C7: 112.8
C6-C7-N8: 110.0
Si3-O9-C10: 138.0
O9-C10-C11: 113.8
O9-C10-N12: 106.6
C11-C10-N12: 111.8

**CC[C@H](O)/C(O)=C(/OCN1CCSC1)c1conn1**

bond: length (Å)
C1-C2: 1.522
C2-C3: 1.523
C3-O4: 1.436
C3-C5: 1.516
C5-O6: 1.360
C5=C7: 1.345
C7-O8: 1.377
O8-C9: 1.448
C9-N10: 1.421
N10-C11: 1.455
C11-C12: 1.532
C12-S13: 1.814
S13-C14: 1.855
C7-C15: 1.453
C15:C16: 1.360
C16:O17: 1.335
O17:N18: 1.414
N18:N19: 1.258
C14-N10: 1.443
N19:C15: 1.381

angle: value (degrees)
C1-C2-C3: 114.0
C2-C3-O4: 107.5
C2-C3-C5: 112.4
O4-C3-C5: 107.9
C3-C5-O6: 114.7
C3-C5-C7: 126.4
O6-C5-C7: 118.9
C5-C7-O8: 122.3
C5-C7-C15: 126.3
O8-C7-C15: 111.3
C7-O8-C9: 115.8
O8-C9-N10: 111.8
C9-N10-C11: 115.8
C9-N10-C14: 115.9